Conformers (computed, gas phase, atoms numbered as in the SMILES, hydrogens last, ±0.4 kJ/mol):

OCC[C@H]1CCCS[C@@H]2CC[C@H]12:

conformer: shape, energy above the lowest (kJ/mol)
1: H13-O1-C2-C3 -59°; O1-C2-C3-C4 -175°; C2-C3-C4-C5 75°, 0.0
2: H13-O1-C2-C3 57°; O1-C2-C3-C4 -174°; C2-C3-C4-C5 178°, 2.9
3: H13-O1-C2-C3 -58°; O1-C2-C3-C4 178°; C2-C3-C4-C5 -60°, 3.5
4: H13-O1-C2-C3 60°; O1-C2-C3-C4 54°; C2-C3-C4-C5 57°, 7.3
5: H13-O1-C2-C3 177°; O1-C2-C3-C4 175°; C2-C3-C4-C5 62°, 9.0

OCC[C@H]1CCCS[C@@H]2CC[C@@H]12:

1: H13-O1-C2-C3 60°; O1-C2-C3-C4 175°; C2-C3-C4-C5 154°, 0.0
2: H13-O1-C2-C3 177°; O1-C2-C3-C4 57°; C2-C3-C4-C5 50°, 2.7
3: H13-O1-C2-C3 -64°; O1-C2-C3-C4 60°; C2-C3-C4-C5 50°, 4.5
4: H13-O1-C2-C3 -177°; O1-C2-C3-C4 -60°; C2-C3-C4-C5 -43°, 4.9
5: H13-O1-C2-C3 -65°; O1-C2-C3-C4 -78°; C2-C3-C4-C5 59°, 4.9

CC(=O)N[C@]1(F)CCN[C@H](B(OC(F)F)O[C@H](O)S(C)(=O)=O)N1:

1: C1-C2-N4-C5 -173°; C2-N4-C5-F6 64°; N9-C10-B11-O12 101°; C10-B11-O12-C13 11°; B11-O12-C13-F14 166°; N4 on C5 equatorial; F6 on C5 axial; B11 on C10 equatorial; hydrogen bond O18-H···N23 1.72 Å; hydrogen bond N23-H···O22 2.18 Å, 0.0
2: C1-C2-N4-C5 -178°; C2-N4-C5-F6 177°; N9-C10-B11-O12 101°; C10-B11-O12-C13 -177°; B11-O12-C13-F14 142°; N4 on C5 equatorial; F6 on C5 axial; B11 on C10 equatorial; hydrogen bond O18-H···O22 2.28 Å, 19.9
3: C1-C2-N4-C5 20°; C2-N4-C5-F6 -178°; N9-C10-B11-O12 -60°; C10-B11-O12-C13 178°; B11-O12-C13-F14 -61°; N4 on C5 equatorial; F6 on C5 axial; B11 on C10 equatorial; hydrogen bond N23-H···O22 2.18 Å, 21.2
4: C1-C2-N4-C5 173°; C2-N4-C5-F6 -169°; N9-C10-B11-O12 135°; C10-B11-O12-C13 -179°; B11-O12-C13-F14 -78°; N4 on C5 equatorial; F6 on C5 axial; B11 on C10 equatorial; hydrogen bond N9-H···O22 2.29 Å; hydrogen bond N23-H···O3 2.12 Å, 21.9
5: C1-C2-N4-C5 179°; C2-N4-C5-F6 -164°; N9-C10-B11-O12 14°; C10-B11-O12-C13 179°; B11-O12-C13-F14 -147°; N4 on C5 equatorial; F6 on C5 axial; B11 on C10 equatorial; hydrogen bond N23-H···O3 2.06 Å, 22.8

CC(=O)N[C@]1(F)CCN[C@H](B(OC(F)F)O[C@@H](O)S(C)(=O)=O)N1:

1: C1-C2-N4-C5 167°; C2-N4-C5-F6 -63°; N9-C10-B11-O12 -8°; C10-B11-O12-C13 -175°; B11-O12-C13-F14 155°; N4 on C5 equatorial; F6 on C5 axial; B11 on C10 equatorial; hydrogen bond O18-H···N23 1.81 Å; hydrogen bond N23-H···O21 2.14 Å, 0.0
2: C1-C2-N4-C5 -168°; C2-N4-C5-F6 73°; N9-C10-B11-O12 58°; C10-B11-O12-C13 -1°; B11-O12-C13-F14 66°; N4 on C5 equatorial; F6 on C5 axial; B11 on C10 equatorial, 33.2
3: C1-C2-N4-C5 174°; C2-N4-C5-F6 180°; N9-C10-B11-O12 -48°; C10-B11-O12-C13 -1°; B11-O12-C13-F14 -146°; N4 on C5 equatorial; F6 on C5 axial; B11 on C10 equatorial, 33.9
4: C1-C2-N4-C5 169°; C2-N4-C5-F6 -176°; N9-C10-B11-O12 59°; C10-B11-O12-C13 5°; B11-O12-C13-F14 -152°; hydrogen bond N23-H···O16 2.08 Å, 35.2

CC(=O)N[C@]1(F)CCN[C@@H](B(OC(F)F)O[C@H](O)S(C)(=O)=O)N1:

1: C1-C2-N4-C5 -166°; C2-N4-C5-F6 81°; N9-C10-B11-O12 -66°; C10-B11-O12-C13 1°; B11-O12-C13-F14 -79°; N4 on C5 axial; F6 on C5 equatorial; B11 on C10 equatorial, 0.0
2: C1-C2-N4-C5 175°; C2-N4-C5-F6 -68°; N9-C10-B11-O12 20°; C10-B11-O12-C13 174°; B11-O12-C13-F14 166°; N4 on C5 axial; F6 on C5 equatorial; B11 on C10 equatorial; hydrogen bond O18-H···O3 2.14 Å; hydrogen bond O18-H···O21 2.16 Å; hydrogen bond N23-H···O3 2.08 Å, 1.1
3: C1-C2-N4-C5 -3°; C2-N4-C5-F6 -52°; N9-C10-B11-O12 -157°; C10-B11-O12-C13 -6°; B11-O12-C13-F14 -106°; N4 on C5 axial; F6 on C5 equatorial; B11 on C10 equatorial; hydrogen bond O18-H···O22 2.11 Å, 17.7
4: C1-C2-N4-C5 175°; C2-N4-C5-F6 -62°; N9-C10-B11-O12 -89°; C10-B11-O12-C13 -10°; B11-O12-C13-F14 61°; N4 on C5 axial; F6 on C5 equatorial; B11 on C10 equatorial; hydrogen bond O18-H···O12 2.25 Å, 21.1
5: C1-C2-N4-C5 -19°; C2-N4-C5-F6 54°; N9-C10-B11-O12 19°; C10-B11-O12-C13 176°; B11-O12-C13-F14 75°; N4 on C5 axial; F6 on C5 equatorial; B11 on C10 equatorial, 28.4

CC(=O)N[C@]1(F)CCN[C@@H](B(OC(F)F)O[C@@H](O)S(C)(=O)=O)N1:

1: C1-C2-N4-C5 -171°; C2-N4-C5-F6 74°; N9-C10-B11-O12 -25°; C10-B11-O12-C13 -9°; B11-O12-C13-F14 178°; N4 on C5 equatorial; F6 on C5 axial; B11 on C10 axial; hydrogen bond O18-H···O22 2.29 Å, 0.0
2: C1-C2-N4-C5 165°; C2-N4-C5-F6 -68°; N9-C10-B11-O12 -42°; C10-B11-O12-C13 -3°; B11-O12-C13-F14 -58°; hydrogen bond N23-H···O3 2.23 Å, 18.2
3: C1-C2-N4-C5 -15°; C2-N4-C5-F6 -52°; N9-C10-B11-O12 -175°; C10-B11-O12-C13 7°; B11-O12-C13-F14 102°; N4 on C5 equatorial; F6 on C5 axial; B11 on C10 axial, 21.4
4: C1-C2-N4-C5 -5°; C2-N4-C5-F6 -53°; N9-C10-B11-O12 173°; C10-B11-O12-C13 -128°; B11-O12-C13-F14 -50°; N4 on C5 equatorial; F6 on C5 axial; B11 on C10 axial, 47.7